## Vibrations (computed, gas phase, harmonic)

### COCn1ncnc1C(=O)O[C@@H](C(F)F)[P@@](C)CSC, C10H16F2N3O3PS

Vibrational wavenumbers, cm⁻¹: 6, 19, 24, 33, 38, 63, 67, 69, 97, 110, 124, 142, 145, 174, 190, 206, 213, 224, 235, 237, 250, 267, 316, 332, 362, 376, 409, 454, 472, 496, 546, 604, 664, 686, 689, 715, 739, 756, 764, 795, 798, 818, 880, 910, 910, 924, 954, 979, 984, 990, 1016, 1036, 1090, 1116, 1134, 1138, 1161, 1174, 1183, 1198, 1210, 1229, 1247, 1284, 1300, 1314, 1323, 1330, 1357, 1360, 1387, 1420, 1431, 1438, 1444, 1468, 1476, 1478, 1483, 1490, 1494, 1500, 1511, 1520, 1540, 1786, 3016, 3037, 3038, 3043, 3085, 3095, 3096, 3099, 3116, 3128, 3132, 3135, 3146, 3158, 3173, 3275
Zero-point energy: 718 kJ/mol
Entropy at 298.15 K (vibrations below 60 cm^-1 counted as 60): 667.6 J/(mol K)
Rotational constants (GHz): 0.472, 0.153, 0.148

### NNc1cc(C(=O)N[C@@H]2C[C@@]3(CCO)CCCS[C@@H]3CN2)cnn1, C15H24N6O2S

Vibrational wavenumbers, cm⁻¹: 14, 24, 32, 61, 79, 83, 104, 109, 121, 132, 147, 178, 202, 216, 228, 246, 259, 275, 283, 295, 314, 321, 337, 350, 370, 390, 411, 417, 446, 466, 480, 498, 510, 518, 530, 541, 549, 628, 682, 691, 710, 711, 740, 744, 757, 777, 780, 820, 847, 855, 880, 904, 913, 917, 924, 937, 948, 977, 990, 992, 1032, 1033, 1036, 1045, 1069, 1075, 1088, 1104, 1107, 1122, 1130, 1146, 1170, 1176, 1198, 1206, 1213, 1214, 1235, 1238, 1256, 1271, 1280, 1302, 1322, 1323, 1330, 1334, 1350, 1355, 1358, 1378, 1382, 1389, 1390, 1392, 1405, 1412, 1433, 1470, 1478, 1481, 1490, 1495, 1502, 1505, 1506, 1509, 1524, 1530, 1598, 1646, 1695, 1727, 2987, 3009, 3018, 3021, 3033, 3036, 3048, 3050, 3054, 3071, 3083, 3100, 3105, 3107, 3113, 3123, 3216, 3223, 3482, 3550, 3557, 3592, 3616, 3836
Zero-point energy: 1066 kJ/mol
Entropy at 298.15 K (vibrations below 60 cm^-1 counted as 60): 657.2 J/(mol K)
Rotational constants (GHz): 0.404, 0.124, 0.117

### NNc1cc(C(=O)N[C@@H]2C[C@]3(CCO)CCCS[C@@H]3CN2)cnn1, C15H24N6O2S

Vibrational wavenumbers, cm⁻¹: 16, 28, 41, 52, 78, 98, 110, 123, 151, 166, 171, 176, 190, 196, 205, 219, 235, 243, 267, 286, 313, 351, 351, 367, 389, 398, 427, 440, 445, 467, 490, 502, 507, 516, 524, 568, 586, 594, 631, 672, 686, 709, 714, 754, 778, 787, 827, 834, 847, 875, 880, 902, 904, 925, 930, 937, 958, 991, 1003, 1013, 1022, 1032, 1037, 1042, 1078, 1086, 1096, 1119, 1126, 1137, 1146, 1156, 1161, 1182, 1195, 1200, 1211, 1237, 1254, 1256, 1271, 1281, 1286, 1315, 1317, 1328, 1332, 1336, 1357, 1365, 1380, 1382, 1394, 1395, 1399, 1407, 1414, 1421, 1433, 1451, 1472, 1474, 1484, 1489, 1492, 1497, 1517, 1518, 1519, 1554, 1587, 1658, 1707, 1713, 3011, 3013, 3022, 3026, 3029, 3036, 3042, 3047, 3051, 3061, 3063, 3079, 3089, 3107, 3114, 3122, 3183, 3198, 3467, 3535, 3546, 3625, 3631, 3705
Zero-point energy: 1067 kJ/mol
Entropy at 298.15 K (vibrations below 60 cm^-1 counted as 60): 654.1 J/(mol K)
Rotational constants (GHz): 0.610, 0.085, 0.080

### N#CC[N@@]1C[C@H]1c1ccc(F)cc1, C10H9FN2

Vibrational wavenumbers, cm⁻¹: 36, 63, 89, 126, 186, 214, 328, 342, 366, 374, 406, 425, 496, 500, 533, 589, 644, 699, 746, 803, 834, 840, 866, 905, 936, 964, 980, 984, 1030, 1035, 1063, 1108, 1118, 1131, 1178, 1180, 1230, 1269, 1275, 1307, 1323, 1330, 1380, 1406, 1445, 1482, 1512, 1557, 1639, 1660, 2302, 3008, 3097, 3116, 3155, 3192, 3193, 3217, 3218, 3220
Zero-point energy: 446 kJ/mol
Entropy at 298.15 K (vibrations below 60 cm^-1 counted as 60): 436.4 J/(mol K)
Rotational constants (GHz): 1.356, 0.552, 0.440

### N[C@@H]1CC[C@@H](C(F)(F)F)C1, C6H10F3N

Vibrational wavenumbers, cm⁻¹: 40, 82, 151, 200, 248, 288, 330, 390, 404, 424, 521, 578, 630, 665, 721, 798, 838, 872, 901, 938, 954, 978, 1015, 1043, 1078, 1108, 1129, 1181, 1204, 1208, 1232, 1256, 1300, 1315, 1323, 1348, 1357, 1392, 1400, 1423, 1488, 1494, 1510, 1659, 3010, 3054, 3065, 3087, 3101, 3104, 3120, 3140, 3499, 3584
Zero-point energy: 432 kJ/mol
Entropy at 298.15 K (vibrations below 60 cm^-1 counted as 60): 397.0 J/(mol K)
Rotational constants (GHz): 2.602, 0.860, 0.802